Conformers, computed (gas phase, atoms numbered as in the SMILES, hydrogens last, machine-learned potential, ±0.004 eV)

C=C[C@]1(N)NC[C@]2(Cl)OCC[C@@H]2[C@@H]1NN

conformer: shape, energy above the lowest (eV)
1: C1-C2-C3-N4 -8°; C2-C3-N4-H19 -58°; C12-C13-N14-N15 70°; C13-N14-N15-H31 87°, 0.000
2: C1-C2-C3-N4 96°; C2-C3-N4-H19 -180°; C12-C13-N14-N15 151°; C13-N14-N15-H31 74°; C2 on C3 axial; N4 on C3 equatorial; Cl8 on C7 axial; O9 on C7 equatorial; C11 on C12 axial; N14 on C13 equatorial, 0.056
3: C1-C2-C3-N4 -8°; C2-C3-N4-H19 -57°; C12-C13-N14-N15 72°; C13-N14-N15-H31 84°, 0.069
4: C1-C2-C3-N4 -1°; C2-C3-N4-H19 68°; C12-C13-N14-N15 163°; C13-N14-N15-H31 -93°, 0.103
5: C1-C2-C3-N4 100°; C2-C3-N4-H19 68°; C12-C13-N14-N15 59°; C13-N14-N15-H31 62°; C2 on C3 axial; N4 on C3 equatorial; Cl8 on C7 axial; O9 on C7 equatorial; C11 on C12 axial; N14 on C13 equatorial, 0.127

C=C[C@]1(N)NC[C@@]2(Cl)OCC[C@H]2[C@H]1NN

1: C1-C2-C3-N4 -105°; C2-C3-N4-H19 51°; C12-C13-N14-N15 -83°; C13-N14-N15-H31 -143°; C2 on C3 axial; N4 on C3 equatorial; Cl8 on C7 equatorial; O9 on C7 axial; C11 on C12 equatorial; N14 on C13 axial, 0.000
2: C1-C2-C3-N4 -124°; C2-C3-N4-H19 84°; C12-C13-N14-N15 -64°; C13-N14-N15-H31 -30°, 0.026
3: C1-C2-C3-N4 -11°; C2-C3-N4-H19 84°; C12-C13-N14-N15 -148°; C13-N14-N15-H31 -81°, 0.037
4: C1-C2-C3-N4 121°; C2-C3-N4-H19 -103°; C12-C13-N14-N15 -59°; C13-N14-N15-H31 -152°, 0.091
5: C1-C2-C3-N4 4°; C2-C3-N4-H19 -65°; C12-C13-N14-N15 -156°; C13-N14-N15-H31 -87°; C2 on C3 equatorial; N4 on C3 axial; Cl8 on C7 axial; O9 on C7 equatorial; C11 on C12 axial; N14 on C13 equatorial, 0.103

CC(=O)N[SiH2]CS(C)(=O)=O

1: C1-C2-N4-Si5 -165°; C2-N4-Si5-C6 54°; N4-Si5-C6-S7 49°; Si5-C6-S7-C8 172°, 0.000
2: C1-C2-N4-Si5 175°; C2-N4-Si5-C6 177°; N4-Si5-C6-S7 47°; Si5-C6-S7-C8 176°; hydrogen bond N4-H···O10 2.18 Å, 0.003
3: C1-C2-N4-Si5 178°; C2-N4-Si5-C6 64°; N4-Si5-C6-S7 -146°; Si5-C6-S7-C8 74°, 0.053
4: C1-C2-N4-Si5 177°; C2-N4-Si5-C6 64°; N4-Si5-C6-S7 -144°; Si5-C6-S7-C8 73°, 0.053
5: C1-C2-N4-Si5 172°; C2-N4-Si5-C6 -61°; N4-Si5-C6-S7 -72°; Si5-C6-S7-C8 -78°, 0.062

C=C(C)[C@H]1C=C1[Si](C)(C)C

1: C1-C2-C4-C5 153°; C5-C6-Si7-C8 -55°, 0.000
2: C1-C2-C4-C5 -19°; C5-C6-Si7-C8 -7°, 0.003
3: C1-C2-C4-C5 -21°; C5-C6-Si7-C8 -118°, 0.004

O=CC[C@H](COC(F)(F)F)C1CCC1

1: O1-C2-C3-C4 0°; C2-C3-C4-C5 61°; C3-C4-C5-O6 57°; C4-C5-O6-C7 178°; C5-O6-C7-F8 59°, 0.000
2: O1-C2-C3-C4 13°; C2-C3-C4-C5 -152°; C3-C4-C5-O6 -59°; C4-C5-O6-C7 -176°; C5-O6-C7-F8 62°, 0.009
3: O1-C2-C3-C4 -126°; C2-C3-C4-C5 -167°; C3-C4-C5-O6 63°; C4-C5-O6-C7 -179°; C5-O6-C7-F8 60°, 0.026
4: O1-C2-C3-C4 -7°; C2-C3-C4-C5 60°; C3-C4-C5-O6 159°; C4-C5-O6-C7 171°; C5-O6-C7-F8 177°, 0.050
5: O1-C2-C3-C4 -126°; C2-C3-C4-C5 -168°; C3-C4-C5-O6 59°; C4-C5-O6-C7 103°; C5-O6-C7-F8 64°, 0.052

CO[C@@H]1C[C@@H](C(=O)c2nnc(Br)[nH]2)C1

1: C1-O2-C3-C4 178°; C4-C5-C6-O7 90°; C5-C6-C8-N9 -4°, 0.000
2: C1-O2-C3-C4 -74°; C4-C5-C6-O7 91°; C5-C6-C8-N9 -2°, 0.004
3: C1-O2-C3-C4 -79°; C4-C5-C6-O7 104°; C5-C6-C8-N9 -1°, 0.035
4: C1-O2-C3-C4 -79°; C4-C5-C6-O7 1°; C5-C6-C8-N9 2°, 0.046
5: C1-O2-C3-C4 -79°; C4-C5-C6-O7 -130°; C5-C6-C8-N9 0°, 0.070